**Conformers, calculated (gas phase, atoms numbered as in the SMILES, hydrogens last, from a machine-learned potential, ±0.4 kJ/mol)**

CSN1CC[C@H](C#N)CC1=O:

| conformer | shape | energy above the lowest (kJ/mol) |
| --- | --- | --- |
| 1 | C1-S2-N3-C4 96° | 0.00 |
| 2 | C1-S2-N3-C4 -97° | 2.09 |
| 3 | C1-S2-N3-C4 110° | 3.20 |
| 4 | C1-S2-N3-C4 -110° | 4.01 |
| 5 | C1-S2-N3-C4 96° | 11.13 |

CSN1CC[C@H](C(C)(C)C)CC1=O:

| conformer | shape | energy above the lowest (kJ/mol) |
| --- | --- | --- |
| 1 | C1-S2-N3-C4 -98°; C5-C6-C7-C8 -177° | 0.00 |
| 2 | C1-S2-N3-C4 108°; C5-C6-C7-C8 -174° | 1.12 |
| 3 | C1-S2-N3-C4 100°; C5-C6-C7-C8 51° | 6.99 |
| 4 | C1-S2-N3-C4 -106°; C5-C6-C7-C8 168° | 8.12 |
| 5 | C1-S2-N3-C4 96°; C5-C6-C7-C8 54° | 8.43 |

CSN1CC[C@H](C(F)(F)F)CC1=O:

| conformer | shape | energy above the lowest (kJ/mol) |
| --- | --- | --- |
| 1 | C1-S2-N3-C4 -97°; C5-C6-C7-F8 -59° | 0.00 |
| 2 | C1-S2-N3-C4 110°; C5-C6-C7-F8 62° | 1.14 |
| 3 | C1-S2-N3-C4 99°; C5-C6-C7-F8 -62° | 7.47 |
| 4 | C1-S2-N3-C4 -101°; C5-C6-C7-F8 -59° | 8.05 |
| 5 | C1-S2-N3-C4 -101°; C5-C6-C7-F8 55° | 11.49 |